## Computed bonds broken and formed (gas phase, 298.15 K, bond dissociation enthalpies in kcal/mol, ±0.5 kcal/mol)

CC(CO)CCO + C → CCO + CCCCO
Broken: C-C in CC(CO)CCO 86.3, C-H in C 104.7
Formed: C-C in CCO 87.0, C-H in CCCCO 98.4
ΔH = 191.0 - 185.4 = 5.6 kcal/mol